A relaxed molecule, computed positions (Å). Atoms in the order of the SMILES, hydrogens last

# CC#C[C@H](O)COC(C)=O

atom  x (Å)   y (Å)   z (Å)
C1    1.737   -3.068  -2.619
C2    0.960   -2.003  -1.990
C3    0.318   -1.115  -1.486
C4    -0.438  -0.045  -0.822
O5    0.072   1.244   -1.095
C6    -0.469  -0.343  0.673
O7    -1.192  0.668   1.379
C8    -0.466  1.712   1.822
C9    -1.337  2.702   2.531
O10   0.726   1.816   1.669
H11   1.133   -3.610  -3.342
H12   2.097   -3.774  -1.873
H13   2.599   -2.652  -3.137
H14   -1.460  -0.035  -1.200
H15   0.839   1.389   -0.531
H16   0.544   -0.413  1.064
H17   -0.998  -1.276  0.854
H18   -0.736  3.544   2.853
H19   -1.807  2.226   3.388
H20   -2.126  3.035   1.860